# Conformers, computed (isolated molecules, atoms numbered as in the SMILES, hydrogens last, ±0.4 kJ/mol)

## CC(=O)/C=C(\C1CC1)S(C)(=O)=O

| conformer | shape | relative energy (kJ/mol) |
| --- | --- | --- |
| 1 | C1-C2-C4-C5 170°; C4-C5-C6-C7 174°; C4-C5-S9-C10 -108° | 0.0 |
| 2 | C1-C2-C4-C5 68°; C4-C5-C6-C7 28°; C4-C5-S9-C10 -112° | 6.6 |
| 3 | C1-C2-C4-C5 143°; C4-C5-C6-C7 -17°; C4-C5-S9-C10 -113° | 7.6 |
| 4 | C1-C2-C4-C5 43°; C4-C5-C6-C7 124°; C4-C5-S9-C10 127° | 13.1 |

## CC(=O)/C=C(/C1CC1)[N+](=O)[O-]

| conformer | shape | relative energy (kJ/mol) |
| --- | --- | --- |
| 1 | C1-C2-C4-C5 -6°; C4-C5-C6-C7 97°; C4-C5-N9-O10 -85° | 0.0 |
| 2 | C1-C2-C4-C5 -88°; C4-C5-C6-C7 92°; C4-C5-N9-O10 -2° | 1.5 |
| 3 | C1-C2-C4-C5 90°; C4-C5-C6-C7 96°; C4-C5-N9-O10 169° | 2.2 |
| 4 | C1-C2-C4-C5 -82°; C4-C5-C6-C7 -92°; C4-C5-N9-O10 0° | 2.3 |

## CC(=O)/C=C(\Cl)C1CC1

| conformer | shape | relative energy (kJ/mol) |
| --- | --- | --- |
| 1 | C1-C2-C4-C5 4°; C4-C5-C7-C8 23° | 0.0 |
| 2 | C1-C2-C4-C5 -169°; C4-C5-C7-C8 21° | 5.3 |

## CC(=O)/C=C(/c1ccc(C(F)(F)F)cc1)C1CC1

| conformer | shape | relative energy (kJ/mol) |
| --- | --- | --- |
| 1 | C1-C2-C4-C5 -178°; C4-C5-C6-C7 84°; C8-C9-C10-F11 97°; C4-C5-C16-C17 -142° | 0.0 |
| 2 | C1-C2-C4-C5 171°; C4-C5-C6-C7 42°; C8-C9-C10-F11 161°; C4-C5-C16-C17 -154° | 3.7 |
| 3 | C1-C2-C4-C5 0°; C4-C5-C6-C7 48°; C8-C9-C10-F11 101°; C4-C5-C16-C17 -162° | 10.3 |
| 4 | C1-C2-C4-C5 25°; C4-C5-C6-C7 144°; C8-C9-C10-F11 126°; C4-C5-C16-C17 64° | 10.5 |

## CC(=O)/C=C(/c1ccc(C)cc1)C1CC1

| conformer | shape | relative energy (kJ/mol) |
| --- | --- | --- |
| 1 | C1-C2-C4-C5 179°; C4-C5-C6-C7 100°; C4-C5-C13-C14 138° | 0.0 |
| 2 | C1-C2-C4-C5 11°; C4-C5-C6-C7 137°; C4-C5-C13-C14 79° | 9.7 |
| 3 | C1-C2-C4-C5 -11°; C4-C5-C6-C7 -59°; C4-C5-C13-C14 111° | 10.3 |
| 4 | C1-C2-C4-C5 55°; C4-C5-C6-C7 152°; C4-C5-C13-C14 48° | 11.8 |
| 5 | C1-C2-C4-C5 -53°; C4-C5-C6-C7 151°; C4-C5-C13-C14 -27° | 12.4 |

## CC(=O)/C=C(\c1ccc(C)cc1)C1CC1

| conformer | shape | relative energy (kJ/mol) |
| --- | --- | --- |
| 1 | C1-C2-C4-C5 -3°; C4-C5-C6-C7 -89°; C4-C5-C13-C14 143° | 0.0 |
| 2 | C1-C2-C4-C5 30°; C4-C5-C6-C7 -131°; C4-C5-C13-C14 85° | 5.7 |
| 3 | C1-C2-C4-C5 30°; C4-C5-C6-C7 -132°; C4-C5-C13-C14 87° | 5.7 |
| 4 | C1-C2-C4-C5 -177°; C4-C5-C6-C7 -132°; C4-C5-C13-C14 6° | 11.2 |